Deprotonation enthalpy by substituent (calculated, isolated molecules, 298.15 K, ±0.02 eV):

substituent	molecule	product	deprotonation enthalpy (eV)
methoxycarbonyl	COC(=O)CS(=O)(=O)O	COC(=O)[CH-]S(=O)(=O)O	14.503
propynyl	CC#CCS(=O)(=O)O	CC#C[CH-]S(=O)(=O)O	15.215
aminomethyl	NCCS(=O)(=O)O	NC[CH-]S(=O)(=O)O	15.835
dimethylphosphino	CP(C)CS(=O)(=O)O	CP(C)[CH-]S(=O)(=O)O	15.225
4-chlorophenyl	O=S(=O)(O)Cc1ccc(Cl)cc1	O=S(=O)(O)[CH-]c1ccc(Cl)cc1	14.992
cyclopropyl	O=S(=O)(O)CC1CC1	O=S(=O)(O)[CH-]C1CC1	15.739
dimethylamino	CN(C)CS(=O)(=O)O	CN(C)[CH-]S(=O)(=O)O	15.804
phenyl	O=S(=O)(O)Cc1ccccc1	O=S(=O)(O)[CH-]c1ccccc1	15.199